## Conformers of O=C(O)[C@H]1C=C[C@H](B(O)O)C=C1 (computed, gas phase, atoms numbered as in the SMILES, hydrogens last, from a machine-learned potential, ±0.004 eV)

conformer  shape                                                                                       energy above the lowest (eV)
1          O1-C2-O3-H13 1°; O1-C2-C4-C5 -121°; C6-C7-B8-O9 79°; C7-B8-O9-H18 -177°; C7-B8-O10-H19 -3°  0.000
2          O1-C2-O3-H13 1°; O1-C2-C4-C5 -124°; C6-C7-B8-O9 -24°; C7-B8-O9-H18 2°; C7-B8-O10-H19 176°   0.006
3          O1-C2-O3-H13 0°; O1-C2-C4-C5 128°; C6-C7-B8-O9 158°; C7-B8-O9-H18 176°; C7-B8-O10-H19 2°    0.048